# Reaction energies (computed, isolated molecules, 298.15 K, machine-learned potential, ±3 kJ/mol)

reaction: ΔH (kJ/mol)
- CSc1cc(OC(C)=O)cc(C(=O)O)c1 + OO → CC(=O)Oc1cc(C(=O)O)cc(S(C)=O)c1 + O: -210
- CSc1cc(OC(C)=O)cc(C(=O)O)c1 + O[N+](=O)[O-] → CSc1cc(OC(C)=O)cc(C(=O)O)c1[N+](=O)[O-] + O: -85
- C=CCC=COCC=C + Br → C=CCOCC(Br)CC=C: -63
- C=CCC=COCC=C + BrBr → C=CCOC(Br)C(Br)CC=C: -124